**Conformers of NC(=O)[C@@]12C[C@H](O)CCNC[C@@]1(S)C[C@@H]1C[C@@H]1C2, calculated (isolated molecules, atoms numbered as in the SMILES, hydrogens last, from a machine-learned potential, ±0.4 kJ/mol)**

| conformer | shape | energy above the lowest (kJ/mol) |
| --- | --- | --- |
| 1 | H19-N1-C2-O3 158°; N1-C2-C4-C5 58°; C5-C6-O7-H24 -176°; C11-C12-S13-H32 -39° | 0.00 |
| 2 | H19-N1-C2-O3 -159°; N1-C2-C4-C5 61°; C5-C6-O7-H24 65°; C11-C12-S13-H32 -39° | 3.23 |
| 3 | H19-N1-C2-O3 12°; N1-C2-C4-C5 58°; C5-C6-O7-H24 -69°; C11-C12-S13-H32 -39° | 3.28 |
| 4 | H19-N1-C2-O3 156°; N1-C2-C4-C5 55°; C5-C6-O7-H24 -176°; C11-C12-S13-H32 145° | 6.34 |
| 5 | H19-N1-C2-O3 -6°; N1-C2-C4-C5 106°; C5-C6-O7-H24 -69°; C11-C12-S13-H32 -38° | 9.94 |